# Conformers (computed, gas phase, atoms numbered as in the SMILES, hydrogens last, machine-learned potential, ±0.1 kcal/mol)

## CCO[C@H](Nc1cccc(C#N)c1)N1CCC[C@@H](C(F)F)C1

conformer,shape,energy above the lowest (kcal/mol)
1,C1-C2-O3-C4 178°; C2-O3-C4-N5 -78°; O3-C4-N5-C6 179°; C4-N5-C6-C7 -15°; O3-C4-N14-C15 -67°; C4 on N14 equatorial; C19 on C18 equatorial,0.00
2,C1-C2-O3-C4 -86°; C2-O3-C4-N5 -72°; O3-C4-N5-C6 -71°; C4-N5-C6-C7 -161°; O3-C4-N14-C15 175°; C4 on N14 equatorial; C19 on C18 equatorial,2.00
3,C1-C2-O3-C4 -84°; C2-O3-C4-N5 -72°; O3-C4-N5-C6 -71°; C4-N5-C6-C7 24°; O3-C4-N14-C15 175°; C4 on N14 equatorial; C19 on C18 equatorial,2.05
4,C1-C2-O3-C4 84°; C2-O3-C4-N5 -168°; O3-C4-N5-C6 84°; C4-N5-C6-C7 156°; O3-C4-N14-C15 62°; C4 on N14 equatorial; C19 on C18 equatorial,2.07
5,C1-C2-O3-C4 -79°; C2-O3-C4-N5 -67°; O3-C4-N5-C6 -47°; C4-N5-C6-C7 163°; O3-C4-N14-C15 175°; C4 on N14 equatorial; C19 on C18 equatorial,2.24

## CCO[C@](O)(C#N)C(=O)c1cccc([C@H](Cl)Oc2nnon2)c1Cl

conformer,shape,energy above the lowest (kcal/mol)
1,C1-C2-O3-C4 -179°; C2-O3-C4-O5 58°; O3-C4-O5-H30 94°; O3-C4-C8-O9 -104°; C4-C8-C10-C11 -35°; hydrogen bond O5-H···O9 1.96 Å,0.00
2,C1-C2-O3-C4 179°; C2-O3-C4-O5 58°; O3-C4-O5-H30 109°; O3-C4-C8-O9 -123°; C4-C8-C10-C11 75°; hydrogen bond O5-H···O9 1.97 Å,2.11
3,C1-C2-O3-C4 179°; C2-O3-C4-O5 60°; O3-C4-O5-H30 98°; O3-C4-C8-O9 -110°; C4-C8-C10-C11 -74°; hydrogen bond O5-H···O9 2.00 Å,2.95
4,C1-C2-O3-C4 -175°; C2-O3-C4-O5 66°; O3-C4-O5-H30 77°; O3-C4-C8-O9 -85°; C4-C8-C10-C11 127°; hydrogen bond O5-H···O9 2.11 Å,3.25
5,C1-C2-O3-C4 113°; C2-O3-C4-O5 66°; O3-C4-O5-H30 90°; O3-C4-C8-O9 -102°; C4-C8-C10-C11 -82°; hydrogen bond O5-H···O9 2.07 Å,3.48

## CCO[C@](O)(C(=O)O)c1cnccc1[C@H](C#N)Nc1ncno1

conformer,shape,energy above the lowest (kcal/mol)
1,C1-C2-O3-C4 -166°; C2-O3-C4-O5 61°; O3-C4-O5-H29 -108°; O3-C4-C6-O7 114°; C4-C6-O8-H30 176°; hydrogen bond O5-H···O7 2.02 Å,0.00
2,C1-C2-O3-C4 -177°; C2-O3-C4-O5 -61°; O3-C4-O5-H29 -67°; O3-C4-C6-O7 -86°; C4-C6-O8-H30 -177°; hydrogen bond N18-H···O7 2.13 Å,1.38
3,C1-C2-O3-C4 -171°; C2-O3-C4-O5 71°; O3-C4-O5-H29 -91°; O3-C4-C6-O7 -92°; C4-C6-O8-H30 180°; hydrogen bond N18-H···O3 2.09 Å,1.76
4,C1-C2-O3-C4 -162°; C2-O3-C4-O5 67°; O3-C4-O5-H29 64°; O3-C4-C6-O7 -29°; C4-C6-O8-H30 176°; hydrogen bond N18-H···O3 2.05 Å,2.80
5,C1-C2-O3-C4 -170°; C2-O3-C4-O5 65°; O3-C4-O5-H29 -152°; O3-C4-C6-O7 -38°; C4-C6-O8-H30 179°; hydrogen bond N18-H···O3 2.20 Å; hydrogen bond N18-H···O5 2.25 Å,3.48

## CCO[C@](O)(C(=O)O)c1cnccc1[C@@H](C#N)Nc1ncno1

conformer,shape,energy above the lowest (kcal/mol)
1,C1-C2-O3-C4 -177°; C2-O3-C4-O5 54°; O3-C4-O5-H29 -103°; O3-C4-C6-O7 102°; C4-C6-O8-H30 175°; hydrogen bond O5-H···O7 2.07 Å,0.00
2,C1-C2-O3-C4 -171°; C2-O3-C4-O5 58°; O3-C4-O5-H29 -99°; O3-C4-C6-O7 101°; C4-C6-O8-H30 176°; hydrogen bond O5-H···O7 2.06 Å,1.09
3,C1-C2-O3-C4 -179°; C2-O3-C4-O5 57°; O3-C4-O5-H29 -117°; O3-C4-C6-O7 124°; C4-C6-O8-H30 -179°; hydrogen bond O5-H···O7 2.00 Å; hydrogen bond N18-H···O3 2.13 Å,1.56
4,C1-C2-O3-C4 173°; C2-O3-C4-O5 -60°; O3-C4-O5-H29 -67°; O3-C4-C6-O7 -96°; C4-C6-O8-H30 -178°,2.11
5,C1-C2-O3-C4 -106°; C2-O3-C4-O5 54°; O3-C4-O5-H29 -122°; O3-C4-C6-O7 127°; C4-C6-O8-H30 -178°; hydrogen bond O5-H···O7 1.99 Å; hydrogen bond N18-H···O3 2.12 Å,2.11